Bond dissociation enthalpy by substituent (computed, isolated molecules, 298.15 K, ±0.6 kcal/mol)

{"substituent": "methyl", "molecule": "CCOC(=O)C(O)C(=O)OC", "product": "CCOC(=O)[CH]C(=O)OC + [OH]", "bond_dissociation_enthalpy_kcal_per_mol": 89.5}
{"substituent": "methylsulfonyl", "molecule": "COC(=O)C(O)C(=O)OCS(C)(=O)=O", "product": "COC(=O)[CH]C(=O)OCS(C)(=O)=O + [OH]", "bond_dissociation_enthalpy_kcal_per_mol": 89.8}
{"substituent": "cyclopropyl", "molecule": "COC(=O)C(O)C(=O)OCC1CC1", "product": "COC(=O)[CH]C(=O)OCC1CC1 + [OH]", "bond_dissociation_enthalpy_kcal_per_mol": 89.9}
{"substituent": "methylthio", "molecule": "COC(=O)C(O)C(=O)OCSC", "product": "COC(=O)[CH]C(=O)OCSC + [OH]", "bond_dissociation_enthalpy_kcal_per_mol": 90.3}
{"substituent": "tert-butyl", "molecule": "COC(=O)C(O)C(=O)OCC(C)(C)C", "product": "COC(=O)[CH]C(=O)OCC(C)(C)C + [OH]", "bond_dissociation_enthalpy_kcal_per_mol": 90.3}
{"substituent": "acetyl", "molecule": "COC(=O)C(O)C(=O)OCC(C)=O", "product": "COC(=O)[CH]C(=O)OCC(C)=O + [OH]", "bond_dissociation_enthalpy_kcal_per_mol": 90.4}
{"substituent": "formyl", "molecule": "COC(=O)C(O)C(=O)OCC=O", "product": "COC(=O)[CH]C(=O)OCC=O + [OH]", "bond_dissociation_enthalpy_kcal_per_mol": 90.4}
{"substituent": "nitro", "molecule": "COC(=O)C(O)C(=O)OC[N+](=O)[O-]", "product": "COC(=O)[CH]C(=O)OC[N+](=O)[O-] + [OH]", "bond_dissociation_enthalpy_kcal_per_mol": 90.5}
{"substituent": "carboxy", "molecule": "COC(=O)C(O)C(=O)OCC(=O)O", "product": "COC(=O)[CH]C(=O)OCC(=O)O + [OH]", "bond_dissociation_enthalpy_kcal_per_mol": 90.5}
{"substituent": "benzyl", "molecule": "COC(=O)C(O)C(=O)OCCc1ccccc1", "product": "COC(=O)[CH]C(=O)OCCc1ccccc1 + [OH]", "bond_dissociation_enthalpy_kcal_per_mol": 90.8}
{"substituent": "acetamido", "molecule": "COC(=O)C(O)C(=O)OCNC(C)=O", "product": "COC(=O)[CH]C(=O)OCNC(C)=O + [OH]", "bond_dissociation_enthalpy_kcal_per_mol": 91.3}
{"substituent": "mercapto", "molecule": "COC(=O)C(O)C(=O)OCS", "product": "COC(=O)[CH]C(=O)OCS + [OH]", "bond_dissociation_enthalpy_kcal_per_mol": 92.0}